**Proton affinities (calculated, isolated molecules, 298.15 K, from a machine-learned potential, ±2 kJ/mol)**

C=NOC(=O)CCc1ccccc1

ion formed	atom	proton affinity (kJ/mol)
C=NOC(=[OH+])CCc1ccccc1	O	869
C=[NH+]OC(=O)CCc1ccccc1	N	869

C=NOC(=O)CF

ion formed	atom	proton affinity (kJ/mol)
C=[NH+]OC(=O)CF	N	820
C=NOC(=[OH+])CF	O	813
C=N[OH+]C(=O)CF	O	715

C=NOC(=O)CN

ion formed	atom	proton affinity (kJ/mol)
C=NOC(=[OH+])CN	O	874
C=[NH+]OC(=O)CN	N	843

C=NOC(=O)CNC(C)=O

ion formed	atom	proton affinity (kJ/mol)
C=NOC(=O)CNC(C)=[OH+]	O	901
C=[NH+]OC(=O)CNC(C)=O	N	862

C=NOC(=O)COc1ccccc1

ion formed	atom	proton affinity (kJ/mol)
C=NOC(=[OH+])COc1ccccc1	O	851
C=[NH+]OC(=O)COc1ccccc1	N	845
C=NOC(=O)C[OH+]c1ccccc1	O	830
C=N[OH+]C(=O)COc1ccccc1	O	759

C=NOC(=O)CP(C)C

ion formed	atom	proton affinity (kJ/mol)
C=NOC(=O)C[PH+](C)C	P	955
C=NOC(=[OH+])CP(C)C	O	869
C=[NH+]OC(=O)CP(C)C	N	862